Conformers of O[C@@H]1C[C@@H]1/C=C/Br, calculated (gas phase, atoms numbered as in the SMILES, hydrogens last, from a machine-learned potential, ±0.004 eV)

conformer: shape | energy above the lowest (eV)
1: H8-O1-C2-C3 146°; C3-C4-C5-C6 146° | 0.000
2: H8-O1-C2-C3 -74°; C3-C4-C5-C6 141° | 0.025
3: H8-O1-C2-C3 57°; C3-C4-C5-C6 -126° | 0.118